Enthalpies of isomers, computed (gas phase, 298.15 K)

C11H10N2O2Si (±3 kJ/mol)

| isomer | enthalpy above the lowest of these (kJ/mol) |
| --- | --- |
| O=[N+]([O-])c1ccc(-c2cccnc2[SiH3])cc1 | 347 |
| O=[N+]([O-])c1ccc(-c2ncccc2[SiH3])cc1 | 334 |
| N#Cc1ccc([C@@H]2C(=O)NC(=O)[C@H]2[SiH3])cc1 | 0 |

C7H15BrOS (±0.8 kJ/mol)

| isomer | enthalpy above the lowest of these (kJ/mol) |
| --- | --- |
| C[S@@](=O)[C@@H](Br)CC(C)(C)C | 1 |
| C[S@@](=O)[C@H](Br)CC(C)(C)C | 0 |

C8H13FO (±0.8 kJ/mol)

| isomer | enthalpy above the lowest of these (kJ/mol) |
| --- | --- |
| CO[C@@]1(F)CC[C@@H]2C[C@H]2C1 | 123 |
| CO[C@@]1(F)CC[C@H]2C[C@@H]2C1 | 122 |
| CO[C@@]1(F)CC[C@@H]2C[C@@H]2C1 | 0 |
| CO[C@@]1(F)CC[C@H]2C[C@H]2C1 | 0 |

C11H17F3O3S (±3 kJ/mol)

| isomer | enthalpy above the lowest of these (kJ/mol) |
| --- | --- |
| FC(F)(F)O[C@@]1(O[C@H]2CCCOC2)CCCSC1 | 18 |
| CS(=O)(=O)[C@@H]1CO[C@]2(C(F)(F)F)CCCC[C@@H]2C1 | 0 |